Deprotonation enthalpies (calculated, gas phase, 298.15 K, ±0.5 kcal/mol)

**CC(=O)c1ccncc1C(C)C**

| ion formed | atom | deprotonation enthalpy (kcal/mol) |
| --- | --- | --- |
| [CH2-]C(=O)c1ccncc1C(C)C | C | 353.5 |

**CC(=O)c1ccncc1C(F)(F)F**

| ion formed | atom | deprotonation enthalpy (kcal/mol) |
| --- | --- | --- |
| [CH2-]C(=O)c1ccncc1C(F)(F)F | C | 350.3 |

**CC(=O)c1ccncc1C(N)=O**

| ion formed | atom | deprotonation enthalpy (kcal/mol) |
| --- | --- | --- |
| [CH2-]C(=O)c1ccncc1C(N)=O | C | 339.1 |
| CC(=O)c1ccncc1C([NH-])=O | N | 342.1 |

**CC(=O)c1ccncc1Cc1ccccc1**

| ion formed | atom | deprotonation enthalpy (kcal/mol) |
| --- | --- | --- |
| [CH2-]C(=O)c1ccncc1Cc1ccccc1 | C | 351.6 |

**CC(=O)c1ccncc1Cl**

| ion formed | atom | deprotonation enthalpy (kcal/mol) |
| --- | --- | --- |
| [CH2-]C(=O)c1ccncc1Cl | C | 352.8 |

**CC(=O)c1ccncc1F**

| ion formed | atom | deprotonation enthalpy (kcal/mol) |
| --- | --- | --- |
| [CH2-]C(=O)c1ccncc1F | C | 353.3 |

**CC(=O)c1ccncc1N(C)C**

| ion formed | atom | deprotonation enthalpy (kcal/mol) |
| --- | --- | --- |
| [CH2-]C(=O)c1ccncc1N(C)C | C | 357.7 |

**CC(=O)c1ccncc1O**

| ion formed | atom | deprotonation enthalpy (kcal/mol) |
| --- | --- | --- |
| CC(=O)c1ccncc1[O-] | O | 336.5 |